**Computed geometry and vibrations of C1CC[C@@H]2CNCN[C@H]2CNC1, C9H19N3 (isolated molecules, Å, at the energy minimum)**

Vibrational wavenumbers, cm⁻¹: 80, 103, 175, 195, 203, 277, 280, 301, 364, 367, 383, 443, 473, 501, 517, 588, 666, 728, 757, 776, 818, 832, 858, 892, 902, 938, 952, 972, 981, 1014, 1064, 1072, 1094, 1114, 1128, 1129, 1149, 1167, 1177, 1192, 1209, 1227, 1254, 1287, 1301, 1308, 1318, 1327, 1342, 1362, 1380, 1382, 1386, 1392, 1400, 1401, 1408, 1415, 1476, 1478, 1482, 1486, 1490, 1498, 1502, 1504, 1511, 1519, 2949, 2990, 3000, 3007, 3021, 3030, 3032, 3040, 3041, 3042, 3050, 3068, 3073, 3074, 3096, 3110, 3473, 3502, 3563
Zero-point energy: 181.3 kcal/mol
Entropy at 298.15 K (vibrations below 60 cm^-1 counted as 60): 420.4 J/(mol K)
Rotational constants (GHz): 1.701, 0.678, 0.536

31
C1CC[C@@H]2CNCN[C@H]2CNC1 C9H19N3
C -0.85 -2.43 1.06
C 0.64 -2.07 0.96
C 1.02 -0.60 1.21
C 0.86 0.37 0.04
C 1.98 1.41 0.03
N 1.91 2.34 -1.09
C 0.59 2.93 -1.19
N -0.54 2.01 -1.18
C -0.48 1.12 -0.02
C -1.69 0.20 -0.00
N -1.50 -0.97 -0.86
C -1.69 -2.25 -0.20
H -0.93 -3.48 1.34
H -1.29 -1.88 1.90
H 1.17 -2.67 1.70
H 1.02 -2.37 -0.02
H 0.47 -0.23 2.09
H 2.07 -0.59 1.51
H 0.93 -0.21 -0.89
H 1.94 1.99 0.96
H 2.96 0.91 0.01
H 2.12 1.84 -1.95
H 0.46 3.60 -0.34
H 0.54 3.53 -2.10
H -0.50 1.43 -2.02
H -0.54 1.77 0.87
H -2.56 0.79 -0.32
H -1.88 -0.12 1.02
H -2.10 -0.92 -1.67
H -2.74 -2.43 0.08
H -1.41 -3.03 -0.91